Computed enthalpies of isomers of C7H13NO2 (isolated molecules, 298.15 K, ±0.8 kJ/mol)

isomer: ΔH relative to the lowest isomer listed (kJ/mol)
C=CO[C@@H](/C=C/OC)CN: 0.0
C=CO[C@@H](/C=C\OC)CN: 4.3